Computed effects of one substituent (isolated molecules, 298.15 K, from a machine-learned potential, ±0.02 eV):

Bond dissociation enthalpy

| substituent | molecule | product | bond dissociation enthalpy (eV) |
| --- | --- | --- | --- |
| bromo | Brc1ccc2ccc(Cc3ccccc3)cc2n1 | Brc1ccc2c[c]c(Cc3ccccc3)cc2n1 + [H] | 4.912 |
| chloro | Clc1ccc2ccc(Cc3ccccc3)cc2n1 | Clc1ccc2c[c]c(Cc3ccccc3)cc2n1 + [H] | 4.912 |
| H | c1ccc(Cc2ccc3cccnc3c2)cc1 | [c]1cc2cccnc2cc1Cc1ccccc1 + [H] | 4.912 |
| methyl | Cc1ccc2ccc(Cc3ccccc3)cc2n1 | Cc1ccc2c[c]c(Cc3ccccc3)cc2n1 + [H] | 4.913 |
| hydroxy | Oc1ccc2ccc(Cc3ccccc3)cc2n1 | Oc1ccc2c[c]c(Cc3ccccc3)cc2n1 + [H] | 4.915 |
| mercapto | Sc1ccc2ccc(Cc3ccccc3)cc2n1 | Sc1ccc2c[c]c(Cc3ccccc3)cc2n1 + [H] | 4.920 |
| amino | Nc1ccc2ccc(Cc3ccccc3)cc2n1 | Nc1ccc2c[c]c(Cc3ccccc3)cc2n1 + [H] | 4.922 |
| fluoro | Fc1ccc2ccc(Cc3ccccc3)cc2n1 | Fc1ccc2c[c]c(Cc3ccccc3)cc2n1 + [H] | 4.924 |

| substituent | molecule | product | bond dissociation enthalpy (eV) |
| --- | --- | --- | --- |
| H | CCC(C)P(C)(C)=O | [CH2]C + C[CH]P(C)(C)=O | 3.678 |
| ethyl | CCCCC(C)P(C)(C)=O | [CH2]CCC + C[CH]P(C)(C)=O | 3.698 |
| vinyl | C=CCCC(C)P(C)(C)=O | [CH2]CC=C + C[CH]P(C)(C)=O | 3.737 |
| formyl | CC(CCC=O)P(C)(C)=O | C[CH]P(C)(C)=O + [CH2]CC=O | 3.766 |
| aminomethyl | CC(CCCN)P(C)(C)=O | C[CH]P(C)(C)=O + [CH2]CCN | 3.767 |
| amino | CC(CCN)P(C)(C)=O | C[CH]P(C)(C)=O + [CH2]CN | 3.806 |
| nitro | CC(CC[N+](=O)[O-])P(C)(C)=O | C[CH]P(C)(C)=O + [CH2]C[N+](=O)[O-] | 3.811 |
| carbamoyl | CC(CCC(N)=O)P(C)(C)=O | C[CH]P(C)(C)=O + [CH2]CC(N)=O | 3.964 |

Deprotonation enthalpy

| substituent | molecule | product | deprotonation enthalpy (eV) |
| --- | --- | --- | --- |
| nitro | CC(CCCN)[N+](=O)[O-] | C[C-](CCCN)[N+](=O)[O-] | 15.224 |
| azidocarbonyl | CC(CCCN)C(=O)N=[N+]=[N-] | C[C-](CCCN)C(=O)N=[N+]=[N-] | 15.405 |
| formyl | CC(C=O)CCCN | C[C-](C=O)CCCN | 15.440 |
| methylsulfonyl | CC(CCCN)S(C)(=O)=O | C[C-](CCCN)S(C)(=O)=O | 15.840 |
| carboxy | CC(CCCN)C(=O)O | C[C-](CCCN)C(=O)O | 15.939 |
| acetyl | CC(=O)C(C)CCCN | CC(=O)[C-](C)CCCN | 16.026 |
| methoxycarbonyl | COC(=O)C(C)CCCN | COC(=O)[C-](C)CCCN | 16.090 |
| cyano | CC(C#N)CCCN | C[C-](C#N)CCCN | 16.190 |
| carbamoyl | CC(CCCN)C(N)=O | C[C-](CCCN)C(N)=O | 16.272 |